Calculated geometry (isolated molecules, Å, at the energy minimum):

27
C10H14OS2
H -1.087 3.214 -1.655
H -0.694 1.918 -2.803
C 1.189 -2.179 1.379
H 0.211 0.833 1.720
H 1.562 -4.236 0.708
H -1.618 -0.747 -1.257
H 1.542 0.594 0.577
C -1.651 2.685 1.117
C -0.345 0.850 -0.404
C 0.279 -1.152 0.742
S -2.038 1.359 0.155
H -0.062 -3.964 1.347
H -0.752 -1.364 1.048
C 0.500 0.349 0.790
O 0.368 1.887 -1.006
H 1.383 -1.174 -1.082
H 1.113 -2.213 2.465
H -1.171 4.492 2.407
H 0.476 3.219 -2.504
H 2.227 -1.967 1.115
C 0.369 -1.413 -0.750
C -0.589 -0.387 -1.332
C 0.746 -3.521 0.769
H -0.387 -0.135 -2.370
C -1.394 3.648 1.803
S 0.104 -3.190 -0.931
C -0.284 2.592 -2.049

Structure: C#CS[C@@]1(OC)C[C@@H]2CCS[C@H]2C1

27
C10H14OS2
C 0.807 -1.225 0.165
C 0.430 0.078 0.872
H 0.972 -2.061 0.840
C -0.971 -0.035 -1.081
C 0.239 -0.524 -3.160
H 1.729 -1.064 -0.396
H -0.440 -2.002 2.490
C -0.364 -1.449 -0.806
H -1.104 -2.114 -0.367
H 0.579 4.200 3.066
H -1.308 -0.829 3.497
C -0.092 0.931 -0.273
H 0.755 1.273 -0.870
S 0.130 -2.164 -2.401
C -0.457 -0.967 2.837
C 0.930 3.273 2.685
H -0.631 1.800 0.098
H 0.463 -0.751 3.381
H -0.886 1.304 -2.796
H 1.185 -0.050 -2.896
S 1.944 0.762 1.670
C -0.951 0.234 -2.587
H 0.197 -0.635 -4.240
C 1.332 2.219 2.248
O -0.639 -0.058 1.767
H -1.862 -0.147 -3.047
H -1.988 -0.001 -0.697

Structure: C#CS[C@@]1(OC)C[C@H]2CCS[C@H]2C1

34
C14H16N2O2
C 0.631 1.732 2.715
H 2.400 -1.067 0.584
H 0.585 3.724 2.019
H 2.360 0.699 2.059
H 0.310 1.047 3.492
C 3.009 2.957 0.709
H 2.957 3.958 0.309
H -1.479 -1.356 0.932
C -2.173 -2.511 -2.691
C -3.207 -2.136 -1.843
C -1.659 -1.630 -0.098
N -4.585 -2.208 -2.327
H -3.801 -1.454 0.091
C 3.093 1.809 -0.258
H -2.399 -2.852 -3.689
O -4.769 -2.627 -3.461
C 1.828 2.052 0.514
C -0.872 -2.427 -2.227
H -0.057 -2.712 -2.878
C 1.337 -1.014 0.386
H 3.093 2.032 -1.314
C 0.281 3.015 2.776
H 0.993 2.455 -0.046
H 3.701 0.961 0.025
O -5.474 -1.844 -1.569
C 1.440 1.099 1.615
H -0.313 3.387 3.598
C 0.811 -1.878 -0.509
H 3.548 2.868 1.642
C -0.581 -1.966 -0.933
H 1.509 -2.541 -1.000
N 0.686 -0.057 1.130
C -2.969 -1.707 -0.548
H -0.234 0.190 0.796

Structure: C=C[C@@H](N/C=C\c1ccc([N+](=O)[O-])cc1)C1CC1

35
C12H17NO4S
C -1.878 3.073 0.726
H 2.597 -3.629 -0.144
H 0.378 -2.680 1.733
C 0.412 -0.986 -0.504
S -3.080 0.721 0.536
O 0.281 2.218 1.369
H 1.142 -1.151 2.196
H -2.275 3.133 -0.285
H 3.101 -0.686 -0.961
C -1.720 0.147 -0.429
C 1.554 -1.757 0.147
N -2.486 1.965 1.433
H 1.370 -0.903 -2.429
C -1.627 0.513 -1.764
H 0.876 -3.701 -0.545
H -2.423 1.078 -2.225
C -0.370 2.968 0.690
C 2.829 -0.909 0.070
H 2.113 -2.612 2.037
H -2.127 4.014 1.219
H 2.691 0.035 0.599
H 1.122 3.765 -0.100
O -4.028 1.287 -0.366
H 2.010 -2.916 -1.646
C 1.270 -2.064 1.615
H 3.660 -1.445 0.530
H -0.405 0.377 -3.522
O 0.162 3.856 -0.162
C 1.770 -3.079 -0.596
C -0.500 0.114 -2.478
H -0.852 -0.862 1.237
O -3.431 -0.283 1.483
C -0.724 -0.600 0.198
H -1.913 1.613 2.191
C 0.500 -0.616 -1.854

Structure: CC(C)(C)c1cccc(S(=O)(=O)NCC(=O)O)c1

25
C10H11N3O
H -1.188 2.946 0.153
C 0.346 -2.494 0.218
N 2.883 -4.602 -0.956
H 0.750 2.796 1.686
H 0.937 1.088 1.313
C -0.475 2.121 0.073
H -0.311 1.226 3.280
O -2.920 1.601 -1.743
N -1.763 1.261 -1.774
H -2.074 0.675 0.231
N -0.775 1.470 2.416
C 1.466 -1.476 -1.670
C 2.187 -3.680 -0.878
H 2.222 -1.523 -2.440
H 0.739 0.449 -2.259
H -1.405 2.233 2.632
H -1.238 -1.339 1.087
C -0.345 -0.317 -0.569
C 1.324 -2.538 -0.776
H 0.242 -3.322 0.904
C 0.635 -0.371 -1.562
C -0.484 -1.386 0.314
C -1.231 0.886 -0.425
H 0.274 2.410 -0.667
C 0.203 1.888 1.414

Structure: N#Cc1ccc([C@@H](CCN)N=O)cc1